Calculated geometry (gas phase, Å, at the energy minimum):

NN1CC[C@H](Cl)CC1=O, C5H9ClN2O

18
C5H9ClN2O
H -0.669 1.873 0.684
N 0.040 -0.116 -1.136
H -0.351 -0.286 -3.056
C -0.681 -1.064 -0.471
Cl 1.470 -0.787 2.045
H -0.427 0.415 2.665
H -2.006 -0.302 0.984
H 0.966 1.995 1.340
O -1.091 -2.067 -1.033
C 0.268 1.330 0.834
H 1.869 0.558 -0.384
C -0.042 0.121 1.693
C -1.024 -0.783 0.978
H 0.872 1.770 -1.182
H 0.635 -1.417 -2.479
H -1.127 -1.743 1.476
C 0.845 0.920 -0.504
N 0.453 -0.418 -2.452

Rotational constants (GHz): 2.139, 1.101, 0.946

CC(C)(C)C[C@H](N)CCO, C8H19NO

29
C8H19NO
H 0.410 -1.198 -0.565
H -2.198 1.057 0.197
C -1.965 0.093 0.653
H 2.077 -0.820 -2.852
C 0.215 -0.464 -3.144
H 0.688 1.377 -2.143
H 2.692 -0.853 -0.179
H 0.523 -1.177 2.681
H 1.411 0.584 1.236
C -0.381 -1.207 2.070
N 2.252 -0.362 -0.947
C 0.523 0.619 0.597
H -2.795 -0.178 1.307
H -0.273 -1.417 -2.901
H 0.383 1.671 0.323
C 0.813 -0.188 -0.679
H -1.660 0.878 3.248
H -0.864 0.684 -1.701
H 2.695 0.549 -0.996
C -0.669 0.163 1.457
H -1.074 2.165 2.191
H -1.911 -0.655 -0.139
H 0.064 1.252 3.187
C 0.175 0.436 -1.918
H -0.250 -1.976 1.307
H -1.208 -1.518 2.709
C -0.845 1.175 2.588
H -0.351 -0.006 -3.955
O 1.522 -0.684 -3.634

Rotational constants (GHz): 2.452, 0.636, 0.587

OB(O)[C@H]1C=CCC[C@@H]1c1ccc(Cl)cc1, C12H14BClO2

30
C12H14BClO2
H 3.315 1.210 0.039
C -2.837 0.432 1.593
H 0.219 -1.812 0.359
C -1.443 1.705 -0.441
C 3.185 -0.923 0.051
H 0.921 0.852 -0.926
C 0.598 0.265 -0.059
H 3.626 0.480 1.595
H -3.218 2.903 -0.697
C 2.988 0.410 0.711
B 0.007 -1.642 -1.772
C -2.744 2.104 -0.146
H 1.288 -0.016 1.957
C 0.735 -1.228 -0.420
C 2.178 -1.661 -0.421
Cl -5.049 1.943 1.250
C -1.541 0.045 1.282
C -0.821 0.671 0.260
C -3.431 1.461 0.871
C 1.533 0.621 1.102
H -0.014 -2.867 -3.264
H -0.903 2.208 -1.234
O 0.524 -2.677 -2.492
H 1.364 1.654 1.410
H 2.391 -2.624 -0.867
H -1.085 -0.756 1.850
H -1.470 -0.356 -1.688
H -3.387 -0.056 2.384
O -1.125 -1.052 -2.253
H 4.197 -1.298 -0.034

Rotational constants (GHz): 0.898, 0.252, 0.216

CC(=O)[C@H](C=O)/C=C\[Si](C)(C)C, C9H16O2Si

28
C9H16O2Si
H -0.709 2.001 -1.596
C 2.848 0.382 0.236
C -2.499 -0.263 -2.425
H 0.943 -0.374 0.783
Si -1.110 -0.492 -1.201
H -2.475 -0.354 0.869
O 2.151 2.243 2.300
H -2.122 0.105 -3.380
H 0.713 1.186 4.112
C 1.433 0.597 0.742
C 0.134 -1.715 -1.860
C 0.713 1.537 -0.193
C -1.823 -1.104 0.419
H -2.419 -2.002 0.246
H 1.040 -0.408 3.383
H -0.319 -2.702 -1.970
H 1.004 -1.811 -1.209
H -3.234 0.455 -2.058
H -1.053 -1.361 1.147
C -0.309 1.193 -0.987
H -3.017 -1.204 -2.612
C 1.486 1.248 2.123
H 3.490 1.277 0.240
C 0.665 0.600 3.200
H 1.095 2.553 -0.179
O 3.247 -0.687 -0.152
H 0.494 -1.402 -2.842
H -0.367 0.503 2.862

Rotational constants (GHz): 1.174, 0.482, 0.425